Conformers of C=C[C@H]1CC[C@H]1[N+](=O)[O-] (computed, gas phase, atoms numbered as in the SMILES, hydrogens last, ±0.1 kcal/mol)

| conformer | shape | ΔE (kcal/mol) |
| --- | --- | --- |
| 1 | C1-C2-C3-C4 137°; C5-C6-N7-O8 11° | 0.00 |
| 2 | C1-C2-C3-C4 4°; C5-C6-N7-O8 -166° | 0.03 |
| 3 | C1-C2-C3-C4 128°; C5-C6-N7-O8 27° | 0.08 |
| 4 | C1-C2-C3-C4 8°; C5-C6-N7-O8 171° | 0.39 |